Geometry, calculated (gas phase, Å, at the energy minimum)

20
C7H7N5S
C -0.933 2.230 -0.166
S -2.506 -0.293 -1.230
H -3.699 -2.144 -2.004
N -0.309 3.304 0.267
C 2.876 -0.474 1.306
N 1.506 2.037 0.962
N 0.923 3.184 0.831
C 1.527 -0.362 0.677
N 0.947 -1.460 0.263
H -1.909 2.393 -0.605
H 2.858 -0.078 2.320
C -2.721 -2.050 -1.539
H 3.173 -1.517 1.320
C 0.883 0.907 0.528
H 3.605 0.113 0.749
C -0.927 -0.298 -0.483
H -2.689 -2.601 -0.605
C -0.367 0.950 -0.061
H -1.946 -2.412 -2.205
N -0.292 -1.430 -0.324
SMILES: CSc1nnc(C)c2nnncc12

28
C9H7F3N6O2S
F -3.078 2.043 -0.266
C 1.050 -2.922 -4.407
H -0.336 -0.132 5.368
H 0.747 -3.550 -5.226
N -1.061 1.633 1.633
F -1.676 3.672 -0.201
C -1.960 2.518 -0.779
H -0.686 1.255 6.430
H 0.775 1.253 5.409
S -1.252 1.774 4.225
C 0.460 0.173 0.567
N 0.985 -0.189 1.713
C -0.556 1.160 0.540
O -0.924 1.623 -0.677
C -0.264 0.945 5.477
C 0.893 -1.683 -2.608
N 0.510 0.322 2.858
H 1.942 -0.728 -0.486
F -2.133 2.725 -2.069
N 1.001 -0.382 -0.593
H -0.821 -2.566 -3.451
C 2.197 -1.755 -3.040
H 3.067 -1.283 -2.618
O -1.021 -1.063 -1.406
N 2.285 -2.531 -4.162
C 0.190 -1.034 -1.505
C -0.512 1.158 2.775
N 0.176 -2.438 -3.500
SMILES: CSc1nnc(NC(=O)c2cnc[nH]2)c(OC(F)(F)F)n1

28
C7H8N8O3S2
N 2.404 0.033 -0.314
O -2.881 -1.240 -0.411
N -0.112 0.181 1.315
N -1.360 -1.248 2.763
C 0.080 0.485 -1.682
N 0.702 2.170 -4.823
N -0.883 0.591 -0.858
C 0.239 -1.121 5.069
H -0.768 -0.850 5.369
H 1.917 0.260 0.550
O 0.862 -1.826 -0.795
S 1.453 -0.686 -1.400
S 0.808 -0.052 3.741
C -2.043 -0.965 0.595
N -0.293 2.902 -4.380
H -3.531 -1.866 -0.068
H 2.990 0.762 -0.692
H 1.675 0.547 -4.050
N -2.221 -1.521 1.760
H 0.934 -0.959 5.890
H 0.264 -2.159 4.755
C 0.108 1.337 -2.856
N 0.949 1.234 -3.916
C -0.360 -0.434 2.500
H -1.489 2.858 -2.619
C -0.960 -0.078 0.354
C -0.685 2.421 -3.181
O 2.200 -0.775 -2.614
SMILES: CSc1nnc(O)c(/N=C(/c2cnn[nH]2)S(N)(=O)=O)n1

28
C7H8N8O3S2
N 1.142 -2.448 1.439
O -1.026 4.054 -0.974
N -0.153 -2.448 1.066
H -2.110 1.521 -3.095
S 3.436 -1.206 1.969
N -0.719 1.119 0.655
N -1.248 1.016 -2.947
C -0.979 1.499 -0.529
N -2.578 3.301 0.779
C -0.736 -1.316 0.789
C 3.794 -2.953 2.193
H -1.885 3.520 1.481
H -3.247 2.606 1.074
H -2.312 -2.228 0.381
O -3.023 2.685 -1.555
C 1.755 -1.281 1.509
N 0.422 -0.207 -3.444
N -0.655 0.354 -3.933
H 1.334 -0.246 -1.525
H 3.637 -3.496 1.266
C -0.570 0.880 -1.780
H 3.169 -3.374 2.974
C -0.039 -0.083 0.877
C 0.509 0.088 -2.126
N 1.209 -0.066 1.246
S -1.946 3.015 -0.674
O -2.023 -1.306 0.403
H 4.841 -3.000 2.482
SMILES: CSc1nnc(O)c(/N=C(\c2cnn[nH]2)S(N)(=O)=O)n1

28
C8H11N7OS
C -1.961 0.044 -0.924
H 4.600 -1.085 -1.670
N 1.961 -0.388 -1.993
H 5.425 -2.037 -2.934
C -0.589 -0.767 2.356
O -1.414 -1.086 -1.590
C -1.554 0.116 0.527
H -1.449 2.744 3.900
N 0.665 0.042 -1.676
S 3.192 -2.714 -2.729
C 1.887 -1.660 -2.268
H 0.241 -3.041 -2.242
C 4.519 -1.499 -2.670
H -1.927 3.676 1.472
C -0.099 -1.000 -1.781
N -2.413 3.642 2.363
C -1.581 1.376 2.410
C -0.885 0.355 3.086
N -1.910 1.259 1.127
H -3.387 3.484 2.136
H -3.040 -0.072 -0.995
N 0.596 -2.106 -2.157
H -1.661 0.964 -1.422
N -0.924 -0.914 1.058
H -0.059 -1.595 2.807
H -0.605 0.451 4.124
H 4.327 -0.704 -3.382
N -1.956 2.513 3.065
SMILES: CSc1nnc(OCc2nccc(NN)n2)[nH]1

28
C9H9N5O3S2
C 1.674 0.661 -0.919
H -4.285 0.755 1.818
H -0.139 -4.482 -1.829
S -2.321 1.674 2.248
C 0.442 2.299 0.906
H -0.033 2.963 1.615
H 4.178 -0.907 -2.458
C -0.233 -1.032 -0.619
N -3.675 0.871 2.615
O -1.521 1.738 3.425
N -1.992 -0.489 0.801
S 0.491 -2.251 -1.639
N 3.667 -0.415 -1.746
C 2.195 1.860 -0.475
C -0.576 -3.652 -1.278
N 1.604 2.677 0.423
C -1.427 0.644 1.088
O 1.926 -0.078 -3.160
H 3.138 2.208 -0.875
C -0.183 1.081 0.546
C 0.439 0.228 -0.379
C 2.407 -0.008 -2.048
N -1.374 -1.352 -0.051
H -3.489 -0.006 3.082
H 3.954 -0.514 -0.791
H -1.586 -3.460 -1.624
H -0.587 -3.865 -0.214
O -2.694 2.851 1.537
SMILES: CSc1nnc(S(N)(=O)=O)c2cncc(C(N)=O)c12